## Calculated heats of reaction (gas phase, 298.15 K, from a machine-learned potential, ±0.03 eV)

reaction	reaction enthalpy (eV)	ΔG (eV)
Fc1ccc(S)[nH]1 + ClCl ⇌ Fc1cc(Cl)c(S)[nH]1 + Cl	-1.152	-1.137
Fc1ccc(S)[nH]1 + O[N+](=O)[O-] ⇌ O=[N+]([O-])c1cc(S)[nH]c1F + O	-1.130	-1.076
Fc1ccc(S)[nH]1 + ClCl ⇌ Fc1[nH]c(S)cc1Cl + Cl	-1.076	-1.062
Fc1ccc(S)[nH]1 + O[N+](=O)[O-] ⇌ O=[N+]([O-])c1cc(F)[nH]c1S + O	-1.247	-1.179
N#Cc1ccc(-c2ccccc2)[nH]1 + O[N+](=O)[O-] ⇌ N#Cc1[nH]c(-c2ccccc2)cc1[N+](=O)[O-] + O	-1.105	-1.046
N#Cc1ccc(-c2ccccc2)[nH]1 + ClCl ⇌ N#Cc1ccc(-c2ccccc2Cl)[nH]1 + Cl	-1.222	-1.186
N#Cc1ccc(-c2ccccc2)[nH]1 + C ⇌ C#N + Cc1ccc(-c2ccccc2)[nH]1	0.385	0.347
N#Cc1ccc(-c2ccccc2)[nH]1 + ClCl ⇌ N#Cc1ccc(-c2ccc(Cl)cc2)[nH]1 + Cl	-1.254	-1.233
N#Cc1ccc(C#N)[nH]1 + O[N+](=O)[O-] ⇌ N#Cc1cc([N+](=O)[O-])c(C#N)[nH]1 + O	-0.973	-0.936
N#Cc1ccc(C#N)[nH]1 + ClCl ⇌ N#Cc1cc(Cl)c(C#N)[nH]1 + Cl	-1.068	-1.070
N#Cc1ccc(C#N)[nH]1 + C ⇌ C#N + Cc1ccc(C#N)[nH]1	0.213	0.158
N#Cc1ccc(C(=O)O)[nH]1 + O[N+](=O)[O-] ⇌ N#Cc1cc([N+](=O)[O-])c(C(=O)O)[nH]1 + O	-1.071	-0.982
N#Cc1ccc(C(=O)O)[nH]1 + C ⇌ C#N + Cc1ccc(C(=O)O)[nH]1	0.253	0.216
N#Cc1ccc(C(=O)O)[nH]1 + CN ⇌ CNC(=O)c1ccc(C#N)[nH]1 + O	-0.330	-0.318
N#Cc1ccc(C(=O)O)[nH]1 ⇌ N#Cc1ccc[nH]1 + O=C=O	-0.115	-0.578